## Calculated effects of one substituent (gas phase, 298.15 K, from a machine-learned potential, ±0.5 kcal/mol)

### Bond dissociation enthalpy

| substituent | molecule | product | bond dissociation enthalpy (kcal/mol) |
| --- | --- | --- | --- |
| methylthio | CSCC#CCC#N | CSCC#C[CH]C#N + [H] | 83.1 |
| hydroxymethyl | N#CCC#CCCO | N#C[CH]C#CCCO + [H] | 83.3 |
| hydroxy | N#CCC#CCO | N#C[CH]C#CCO + [H] | 83.7 |
| chloro | N#CCC#CCCl | N#C[CH]C#CCCl + [H] | 83.8 |
| methoxycarbonyl | COC(=O)CC#CCC#N | COC(=O)CC#C[CH]C#N + [H] | 83.5 |
| cyclopropyl | N#CCC#CCC1CC1 | N#C[CH]C#CCC1CC1 + [H] | 83.1 |
| dimethylamino | CN(C)CC#CCC#N | CN(C)CC#C[CH]C#N + [H] | 82.9 |
| isopropyl | CC(C)CC#CCC#N | CC(C)CC#C[CH]C#N + [H] | 83.0 |
| methylsulfonyl | CS(=O)(=O)CC#CCC#N | CS(=O)(=O)CC#C[CH]C#N + [H] | 84.0 |
| carboxy | N#CCC#CCC(=O)O | N#C[CH]C#CCC(=O)O + [H] | 83.7 |
| fluoro | N#CCC#CCF | N#C[CH]C#CCF + [H] | 83.8 |
| methyl | CCC#CCC#N | CCC#C[CH]C#N + [H] | 83.0 |
| methoxy | COCC#CCC#N | COCC#C[CH]C#N + [H] | 83.5 |
| acetyl | CC(=O)CC#CCC#N | CC(=O)CC#C[CH]C#N + [H] | 83.4 |
| amino | N#CCC#CCN | N#C[CH]C#CCN + [H] | 83.1 |
| formyl | N#CCC#CCC=O | N#C[CH]C#CCC=O + [H] | 83.6 |
| ethyl | CCCC#CCC#N | CCCC#C[CH]C#N + [H] | 83.1 |
| phenyl | N#CCC#CCc1ccccc1 | N#C[CH]C#CCc1ccccc1 + [H] | 83.0 |
| mercapto | N#CCC#CCS | N#C[CH]C#CCS + [H] | 83.1 |
| nitro | N#CCC#CC[N+](=O)[O-] | N#C[CH]C#CC[N+](=O)[O-] + [H] | 84.4 |

| substituent | molecule | product | bond dissociation enthalpy (kcal/mol) |
| --- | --- | --- | --- |
| cyano | COCC(O)CC#N | COCC([O])CC#N + [H] | 108.5 |
| amino | COCC(O)CN | COCC([O])CN + [H] | 107.3 |
| acetamido | COCC(O)CNC(C)=O | COCC([O])CNC(C)=O + [H] | 108.3 |
| aminomethyl | COCC(O)CCN | COCC([O])CCN + [H] | 107.1 |
| ethyl | CCCC(O)COC | CCCC([O])COC + [H] | 107.6 |
| mercapto | COCC(O)CS | COCC([O])CS + [H] | 108.3 |
| acetoxy | COCC(O)COC(C)=O | COCC([O])COC(C)=O + [H] | 107.4 |
| methoxycarbonyl | COCC(O)CC(=O)OC | COCC([O])CC(=O)OC + [H] | 109.3 |
| cyclopropyl | COCC(O)CC1CC1 | COCC([O])CC1CC1 + [H] | 107.2 |
| methyl | CCC(O)COC | CCC([O])COC + [H] | 108.1 |
| tert-butyl | COCC(O)CC(C)(C)C | COCC([O])CC(C)(C)C + [H] | 106.1 |
| methylthio | COCC(O)CSC | COCC([O])CSC + [H] | 106.8 |
| phosphono | COCC(O)CP(=O)(O)O | COCC([O])CP(=O)(O)O + [H] | 111.2 |
| hydroxymethyl | COCC(O)CCO | COCC([O])CCO + [H] | 107.6 |
| carbamoyl | COCC(O)CC(N)=O | COCC([O])CC(N)=O + [H] | 109.3 |
| dimethylphosphoryl | COCC(O)CP(C)(C)=O | COCC([O])CP(C)(C)=O + [H] | 108.8 |
| trifluoromethyl | COCC(O)CC(F)(F)F | COCC([O])CC(F)(F)F + [H] | 107.4 |
| fluoro | COCC(O)CF | COCC([O])CF + [H] | 107.3 |
| chloro | COCC(O)CCl | COCC([O])CCl + [H] | 107.0 |
| carboxy | COCC(O)CC(=O)O | COCC([O])CC(=O)O + [H] | 107.5 |

### Proton affinity

| substituent | molecule | product | proton affinity (kcal/mol) |
| --- | --- | --- | --- |
| H | COC(=O)C(N)S(C)(=O)=O | COC(=[OH+])C(N)S(C)(=O)=O | 200.0 |
| methylthio | CSCOC(=O)C(N)S(C)(=O)=O | CSCOC(=[OH+])C(N)S(C)(=O)=O | 199.2 |
| hydroxy | CS(=O)(=O)C(N)C(=O)OCO | CS(=O)(=O)C(N)C(=[OH+])OCO | 198.6 |
| fluoro | CS(=O)(=O)C(N)C(=O)OCF | CS(=O)(=O)C(N)C(=[OH+])OCF | 194.6 |
| nitro | CS(=O)(=O)C(N)C(=O)OC[N+](=O)[O-] | CS(=O)(=O)C(N)C(=[OH+])OC[N+](=O)[O-] | 190.3 |
| formyl | CS(=O)(=O)C(N)C(=O)OCC=O | CS(=O)(=O)C(N)C(=[OH+])OCC=O | 200.2 |
| vinyl | C=CCOC(=O)C(N)S(C)(=O)=O | C=CCOC(=[OH+])C(N)S(C)(=O)=O | 202.0 |
| ethyl | CCCOC(=O)C(N)S(C)(=O)=O | CCCOC(=[OH+])C(N)S(C)(=O)=O | 202.6 |
| methyl | CCOC(=O)C(N)S(C)(=O)=O | CCOC(=[OH+])C(N)S(C)(=O)=O | 202.5 |
| methoxycarbonyl | COC(=O)COC(=O)C(N)S(C)(=O)=O | COC(=O)COC(=[OH+])C(N)S(C)(=O)=O | 201.9 |
| benzyl | CS(=O)(=O)C(N)C(=O)OCCc1ccccc1 | CS(=O)(=O)C(N)C(=[OH+])OCCc1ccccc1 | 205.8 |
| acetoxy | CC(=O)OCOC(=O)C(N)S(C)(=O)=O | CC(=O)OCOC(=[OH+])C(N)S(C)(=O)=O | 199.9 |
| acetyl | CC(=O)COC(=O)C(N)S(C)(=O)=O | CC(=O)COC(=[OH+])C(N)S(C)(=O)=O | 203.5 |
| cyclopropyl | CS(=O)(=O)C(N)C(=O)OCC1CC1 | CS(=O)(=O)C(N)C(=[OH+])OCC1CC1 | 204.2 |
| phenyl | CS(=O)(=O)C(N)C(=O)OCc1ccccc1 | CS(=O)(=O)C(N)C(=[OH+])OCc1ccccc1 | 203.9 |
| tert-butyl | CC(C)(C)COC(=O)C(N)S(C)(=O)=O | CC(C)(C)COC(=[OH+])C(N)S(C)(=O)=O | 203.5 |
| chloro | CS(=O)(=O)C(N)C(=O)OCCl | CS(=O)(=O)C(N)C(=[OH+])OCCl | 195.5 |
| carboxy | CS(=O)(=O)C(N)C(=O)OCC(=O)O | CS(=O)(=O)C(N)C(=[OH+])OCC(=O)O | 198.5 |
| bromo | CS(=O)(=O)C(N)C(=O)OCBr | CS(=O)(=O)C(N)C(=[OH+])OCBr | 195.8 |
| methylsulfonyl | CS(=O)(=O)COC(=O)C(N)S(C)(=O)=O | CS(=O)(=O)COC(=[OH+])C(N)S(C)(=O)=O | 193.8 |